Calculated enthalpies of isomers (isolated molecules, 298.15 K)

CH5N3 (±0.14 kcal/mol)

| isomer | enthalpy above the lowest of these (kcal/mol) |
| --- | --- |
| N/C=N\N | 0.0 |
| N/C=N/N | 3.3 |

C12H23N (±0.6 kcal/mol)

| isomer | enthalpy above the lowest of these (kcal/mol) |
| --- | --- |
| C1CCCC(C[C@H]2CCNC2)CC1 | 0.0 |
| C1CC[C@H]2CCCCNC[C@H]2CC1 | 3.4 |
| C1CC[C@H]2CCCNCC[C@@H]2CC1 | 4.5 |

C6H12O5 (±0.2 kcal/mol)

| isomer | enthalpy above the lowest of these (kcal/mol) |
| --- | --- |
| CC(=O)OC[C@H](O)[C@@H](O)CO | 0.0 |
| CC(=O)OC[C@H](O)[C@H](O)CO | 1.9 |